Conformers, calculated (isolated molecules, atoms numbered as in the SMILES, hydrogens last, ±0.4 kJ/mol)

**C=C[C@@H]1C[C@](F)(CO)C[C@H]1N**

conformer  shape                                                                         ΔE (kJ/mol)
1          C1-C2-C3-C4 -132°; C4-C5-C7-O8 56°; C5-C7-O8-H20 57°; C9-C10-N11-H24 179°     0.0
2          C1-C2-C3-C4 -131°; C4-C5-C7-O8 177°; C5-C7-O8-H20 -56°; C9-C10-N11-H24 177°   0.5
3          C1-C2-C3-C4 -1°; C4-C5-C7-O8 56°; C5-C7-O8-H20 57°; C9-C10-N11-H24 -175°      4.8
4          C1-C2-C3-C4 -9°; C4-C5-C7-O8 177°; C5-C7-O8-H20 -56°; C9-C10-N11-H24 48°      5.0
5          C1-C2-C3-C4 -130°; C4-C5-C7-O8 -65°; C5-C7-O8-H20 -180°; C9-C10-N11-H24 -67°  6.7

**C=C[C@@H]1C[C@@](F)(Cl)CC[C@@H]1OC**

conformer  shape                                                                                                               ΔE (kJ/mol)
1          C1-C2-C3-C4 -119°; C9-C10-O11-C12 75°; C2 on C3 equatorial; F6 on C5 equatorial; Cl7 on C5 axial; O11 on C10 axial  0.0
2          C1-C2-C3-C4 -4°; C9-C10-O11-C12 76°; C2 on C3 equatorial; F6 on C5 equatorial; Cl7 on C5 axial; O11 on C10 axial    3.9
3          C1-C2-C3-C4 -111°; C9-C10-O11-C12 74°; C2 on C3 axial; F6 on C5 axial; Cl7 on C5 equatorial; O11 on C10 equatorial  16.3

**C=C[C@@H]1C[C@@](F)(Cl)CC[C@H]1OC**

conformer  shape                                                                                                                    ΔE (kJ/mol)
1          C1-C2-C3-C4 1°; C9-C10-O11-C12 -77°; C2 on C3 equatorial; F6 on C5 equatorial; Cl7 on C5 axial; O11 on C10 equatorial    0.0
2          C1-C2-C3-C4 116°; C9-C10-O11-C12 -78°; C2 on C3 equatorial; F6 on C5 equatorial; Cl7 on C5 axial; O11 on C10 equatorial  5.8
3          C1-C2-C3-C4 119°; C9-C10-O11-C12 77°; C2 on C3 equatorial; F6 on C5 equatorial; Cl7 on C5 axial; O11 on C10 equatorial   8.5
4          C1-C2-C3-C4 1°; C9-C10-O11-C12 -81°                                                                                      19.2

**C=C[C@@H]1C[C@H](F)C[C@@H](OCc2nccc(C)n2)C1**

conformer  shape                                                                                                                                     ΔE (kJ/mol)
1          C1-C2-C3-C4 127°; C7-C8-O9-C10 -161°; C8-O9-C10-C11 -80°; O9-C10-C11-N12 137°; C2 on C3 equatorial; F6 on C5 equatorial; O9 on C8 axial   0.0
2          C1-C2-C3-C4 2°; C7-C8-O9-C10 -80°; C8-O9-C10-C11 78°; O9-C10-C11-N12 -136°; C2 on C3 equatorial; F6 on C5 equatorial; O9 on C8 axial      1.4
3          C1-C2-C3-C4 -118°; C7-C8-O9-C10 -164°; C8-O9-C10-C11 -87°; O9-C10-C11-N12 -49°; C2 on C3 equatorial; F6 on C5 equatorial; O9 on C8 axial  1.8
4          C1-C2-C3-C4 125°; C7-C8-O9-C10 -162°; C8-O9-C10-C11 -80°; O9-C10-C11-N12 -51°; C2 on C3 equatorial; F6 on C5 equatorial; O9 on C8 axial   2.7
5          C1-C2-C3-C4 -119°; C7-C8-O9-C10 -91°; C8-O9-C10-C11 -80°; O9-C10-C11-N12 -170°; C2 on C3 equatorial; F6 on C5 equatorial; O9 on C8 axial  2.7

**C=C[C@@H]1C[C@H](F)C[C@H](OCc2nccc(C)n2)C1**

conformer  shape                                                                                                                                          ΔE (kJ/mol)
1          C1-C2-C3-C4 2°; C7-C8-O9-C10 87°; C8-O9-C10-C11 80°; O9-C10-C11-N12 171°; C2 on C3 equatorial; F6 on C5 equatorial; O9 on C8 equatorial        0.0
2          C1-C2-C3-C4 121°; C7-C8-O9-C10 102°; C8-O9-C10-C11 -65°; O9-C10-C11-N12 99°; C2 on C3 equatorial; F6 on C5 equatorial; O9 on C8 equatorial     4.0
3          C1-C2-C3-C4 122°; C7-C8-O9-C10 171°; C8-O9-C10-C11 -65°; O9-C10-C11-N12 100°; C2 on C3 equatorial; F6 on C5 equatorial; O9 on C8 equatorial    4.3
4          C1-C2-C3-C4 -120°; C7-C8-O9-C10 162°; C8-O9-C10-C11 -179°; O9-C10-C11-N12 -95°; C2 on C3 equatorial; F6 on C5 equatorial; O9 on C8 equatorial  5.9
5          C1-C2-C3-C4 2°; C7-C8-O9-C10 69°; C8-O9-C10-C11 169°; O9-C10-C11-N12 95°; C2 on C3 equatorial; F6 on C5 equatorial; O9 on C8 equatorial        7.0

**C=C[C@@H]1C[C@H](N)CC[C@@H]1OC(=O)c1cccnn1**

conformer  shape                                                                                                                                                        ΔE (kJ/mol)
1          C1-C2-C3-C4 -120°; C4-C5-N6-H26 59°; C8-C9-O10-C11 82°; C9-O10-C11-O12 -1°; O10-C11-C13-C14 177°; C2 on C3 equatorial; N6 on C5 equatorial; O10 on C9 axial  0.0
2          C1-C2-C3-C4 5°; C4-C5-N6-H26 -61°; C8-C9-O10-C11 85°; C9-O10-C11-O12 2°; O10-C11-C13-C14 -174°; C2 on C3 equatorial; N6 on C5 equatorial; O10 on C9 axial    1.2
3          C1-C2-C3-C4 -117°; C4-C5-N6-H26 178°; C8-C9-O10-C11 81°; C9-O10-C11-O12 0°; O10-C11-C13-C14 -10°; C2 on C3 equatorial; N6 on C5 equatorial; O10 on C9 axial  10.1
4          C1-C2-C3-C4 135°; C4-C5-N6-H26 62°; C8-C9-O10-C11 89°; C9-O10-C11-O12 1°; O10-C11-C13-C14 -2°; C2 on C3 equatorial; N6 on C5 equatorial; O10 on C9 axial     10.8
5          C1-C2-C3-C4 14°; C4-C5-N6-H26 50°; C8-C9-O10-C11 144°; C9-O10-C11-O12 -5°; O10-C11-C13-C14 175°                                                              26.8